Tautomeric equilibria, computed (isolated molecules, 298.15 K, machine-learned potential, ±3 kJ/mol):

tautomer A,tautomer B,ΔH (A to B) (kJ/mol),ΔG (A to B) (kJ/mol)
C=CC(CC(C=C)C(=C)C)NC(C)=O,C=CC(CC(C=C)C(=C)C)NC(=C)O,109.0,111.0
C=CC(CC(C=C)C(=C)C)NC(C)=O,C=CC(CC(C=C)C(=C)C)N=C(C)O,56.5,57.6
C=CC(CC(C=C)C(=O)OC)NC(C)=O,C=CC(CC(C=C)NC(C)=O)=C(O)OC,80.6,85.7
C=CC(CC(C=C)C(=O)OC)NC(C)=O,C=CC(CC(C=C)C(=O)OC)N=C(C)O,58.0,57.5
C=CC(CC(C=C)C(=O)OC)NC(C)=O,C=CC(CC(C=C)N=C(C)O)=C(O)OC,115.0,122.8
C=CC(CC(C=C)C(=O)OC)NC(C)=O,C=CC(CC(C=C)C(=O)OC)NC(=C)O,110.8,114.1
C=CC(CC(C=C)C(=O)OC)OC,C=CC(CC(C=C)OC)=C(O)OC,72.5,77.2
C=CC(CC(C=C)S(C)=O)C(=O)OC,C=CC(CC(C=C)S(C)=O)=C(O)OC,90.5,91.0
C=CC(CC(C=C)[N+](=O)[O-])c1ccccc1,C=CC(CC(C=C)c1ccccc1)=[N+]([O-])O,29.2,29.5
C=CC(CC(C=C)c1ccc(OC)cc1)C(N)=O,C=CC(CC(C=C)c1ccc(OC)cc1)=C(N)O,78.4,81.6
C=CC(CC(C=C)c1ccc(OC)cc1)C(N)=O,C=CC(CC(C=C)c1ccc(OC)cc1)C(=N)O,51.8,53.3
C=CC(CC(C=C)c1ccccc1)C(=O)O,C=CC(CC(C=C)c1ccccc1)=C(O)O,83.1,83.6
C=CC(CCO)CC(C=C)C(N)=O,C=CC(CC(C=C)CCO)=C(N)O,68.9,75.1
C=CC(CCO)CC(C=C)C(N)=O,C=CC(CCO)CC(C=C)C(=N)O,56.4,55.4
C=CC(CF)CC(C=C)C(=O)O,C=CC(CC(C=C)CF)=C(O)O,81.0,79.1
C=CC(CF)CC(C=C)[N+](=O)[O-],C=CC(CC(C=C)CF)=[N+]([O-])O,25.9,28.5
C=CC(CN)CC(C=C)[N+](=O)[O-],C=CC(CC(C=C)CN)=[N+]([O-])O,24.5,25.9
C=CC(CO)CC(C=C)CC(C)=O,C=CC(C=C(C)O)CC(C=C)CO,40.4,44.0
C=CC(CO)CC(C=C)CC(C)=O,C=CC(CO)CC(C=C)CC(=C)O,55.4,57.9